**Conformers (computed, isolated molecules, atoms numbered as in the SMILES, hydrogens last, ±0.4 kJ/mol)**

**COc1ccc([C@@](N)(C#N)CSC)cc1**

conformer  shape                                                                                          relative energy (kJ/mol)
1          C1-O2-C3-C4 179°; C5-C6-C7-N8 -152°; C6-C7-N8-H21 64°; C6-C7-C11-S12 177°; C7-C11-S12-C13 92°  0.00
2          C1-O2-C3-C4 0°; C5-C6-C7-N8 41°; C6-C7-N8-H21 59°; C6-C7-C11-S12 -61°; C7-C11-S12-C13 90°      5.44
3          C1-O2-C3-C4 -1°; C5-C6-C7-N8 31°; C6-C7-N8-H21 61°; C6-C7-C11-S12 175°; C7-C11-S12-C13 -99°    6.09
4          C1-O2-C3-C4 2°; C5-C6-C7-N8 42°; C6-C7-N8-H21 56°; C6-C7-C11-S12 -63°; C7-C11-S12-C13 -97°     7.79
5          C1-O2-C3-C4 1°; C5-C6-C7-N8 -162°; C6-C7-N8-H21 -68°; C6-C7-C11-S12 65°; C7-C11-S12-C13 -91°   8.81

**COc1ccc(C[C@@](N)(C#N)C(C)=O)cc1**

conformer  shape                                                                                         relative energy (kJ/mol)
1          C1-O2-C3-C4 -180°; C5-C6-C7-C8 82°; C6-C7-C8-N9 175°; C7-C8-N9-H24 -75°; C7-C8-C12-C13 -101°  0.00
2          C1-O2-C3-C4 -180°; C5-C6-C7-C8 -94°; C6-C7-C8-N9 175°; C7-C8-N9-H24 47°; C7-C8-C12-C13 -103°  1.47
3          C1-O2-C3-C4 1°; C5-C6-C7-C8 -88°; C6-C7-C8-N9 -56°; C7-C8-N9-H24 -160°; C7-C8-C12-C13 -49°    1.86
4          C1-O2-C3-C4 180°; C5-C6-C7-C8 94°; C6-C7-C8-N9 -57°; C7-C8-N9-H24 171°; C7-C8-C12-C13 92°     4.79
5          C1-O2-C3-C4 179°; C5-C6-C7-C8 95°; C6-C7-C8-N9 -58°; C7-C8-N9-H24 169°; C7-C8-C12-C13 169°    5.09

**COc1ccc(C[C@@](N)(C#N)c2cccs2)cc1**

conformer  shape                                                                                      relative energy (kJ/mol)
1          C1-O2-C3-C4 1°; C5-C6-C7-C8 -87°; C6-C7-C8-N9 -58°; C7-C8-N9-H26 178°; C7-C8-C12-C13 -95°  0.00
2          C1-O2-C3-C4 -178°; C5-C6-C7-C8 93°; C6-C7-C8-N9 -57°; C7-C8-N9-H26 59°; C7-C8-C12-C13 91°  5.31
3          C1-O2-C3-C4 0°; C5-C6-C7-C8 94°; C6-C7-C8-N9 -57°; C7-C8-N9-H26 58°; C7-C8-C12-C13 90°     6.02
4          C1-O2-C3-C4 1°; C5-C6-C7-C8 -92°; C6-C7-C8-N9 176°; C7-C8-N9-H26 61°; C7-C8-C12-C13 79°    7.43

**COc1ccc(C[C@@](N)(Cl)C#N)cc1**

conformer  shape                                                                     relative energy (kJ/mol)
1          C1-O2-C3-C4 179°; C5-C6-C7-C8 88°; C6-C7-C8-N9 -54°; C7-C8-N9-H22 180°    0.00
2          C1-O2-C3-C4 -179°; C5-C6-C7-C8 -90°; C6-C7-C8-N9 -55°; C7-C8-N9-H22 180°  0.21
3          C1-O2-C3-C4 -178°; C5-C6-C7-C8 96°; C6-C7-C8-N9 178°; C7-C8-N9-H22 180°   5.23
4          C1-O2-C3-C4 180°; C5-C6-C7-C8 -84°; C6-C7-C8-N9 177°; C7-C8-N9-H22 -180°  5.85
5          C1-O2-C3-C4 179°; C5-C6-C7-C8 -93°; C6-C7-C8-N9 61°; C7-C8-N9-H22 -179°   6.31

**COc1ccc(C[C@@](N)([SiH3])C#N)cc1**

conformer  shape                                                                     relative energy (kJ/mol)
1          C1-O2-C3-C4 0°; C5-C6-C7-C8 84°; C6-C7-C8-N9 59°; C7-C8-N9-H22 -176°      0.00
2          C1-O2-C3-C4 180°; C5-C6-C7-C8 99°; C6-C7-C8-N9 -173°; C7-C8-N9-H22 -175°  3.38
3          C1-O2-C3-C4 0°; C5-C6-C7-C8 83°; C6-C7-C8-N9 53°; C7-C8-N9-H22 -57°       7.43
4          C1-O2-C3-C4 0°; C5-C6-C7-C8 87°; C6-C7-C8-N9 -62°; C7-C8-N9-H22 -62°      9.25
5          C1-O2-C3-C4 180°; C5-C6-C7-C8 98°; C6-C7-C8-N9 -176°; C7-C8-N9-H22 -176°  11.61

**CP(C)[C@@](C)(N)C#N**

conformer  shape                                 relative energy (kJ/mol)
1          C1-P2-C4-C5 167°; P2-C4-N6-H18 -61°   0.00
2          C1-P2-C4-C5 171°; P2-C4-N6-H18 63°    0.44
3          C1-P2-C4-C5 -71°; P2-C4-N6-H18 -174°  3.79
4          C1-P2-C4-C5 -82°; P2-C4-N6-H18 -76°   10.87
5          C1-P2-C4-C5 58°; P2-C4-N6-H18 49°     12.75

19
CP(C)[C@@](C)(N)C#N conformer 1, 0.00 kJ/mol
C 0.830 -0.626 -1.953
P 1.174 -0.109 -0.232
C 0.972 -1.718 0.622
C -0.457 0.727 0.201
C -0.529 0.969 1.712
N -0.489 1.949 -0.604
C -1.580 -0.124 -0.203
N -2.437 -0.846 -0.494
H 1.699 -1.169 -2.324
H 0.684 0.259 -2.568
H -0.050 -1.266 -2.023
H 1.771 -2.376 0.281
H 1.078 -1.600 1.698
H 0.013 -2.187 0.395
H -1.416 1.555 1.951
H 0.355 1.522 2.029
H -0.577 0.035 2.269
H 0.296 2.533 -0.342
H -1.335 2.473 -0.414

19
CP(C)[C@@](C)(N)C#N conformer 2, 0.44 kJ/mol
C 1.098 1.221 -1.370
P 0.574 -0.467 -0.879
C -1.070 -0.500 -1.694
C 0.103 -0.162 0.923
C -0.594 -1.403 1.476
N 1.287 0.109 1.742
C -0.794 0.993 1.014
N -1.505 1.907 0.996
H 2.029 1.492 -0.872
H 0.336 1.970 -1.155
H 1.294 1.213 -2.442
H -0.910 -0.467 -2.772
H -1.691 0.349 -1.404
H -1.588 -1.429 -1.465
H -0.819 -1.253 2.530
H 0.070 -2.261 1.372
H -1.516 -1.610 0.939
H 1.754 0.953 1.433
H 1.943 -0.656 1.631

19
CP(C)[C@@](C)(N)C#N conformer 3, 3.79 kJ/mol
C 2.055 -0.100 -0.179
P 0.492 -0.745 -0.887
C 0.132 0.590 -2.094
C -0.703 -0.245 0.487
C -0.433 -1.118 1.710
N -0.571 1.157 0.871
C -2.051 -0.544 -0.036
N -3.108 -0.730 -0.472
H 2.441 -0.784 0.573
H 2.785 -0.048 -0.987
H 1.920 0.889 0.256
H 0.765 0.439 -2.967
H -0.906 0.520 -2.420
H 0.330 1.585 -1.695
H -0.512 -2.173 1.456
H 0.565 -0.910 2.088
H -1.156 -0.897 2.495
H -1.157 1.348 1.675
H -0.888 1.765 0.127

19
CP(C)[C@@](C)(N)C#N conformer 4, 10.87 kJ/mol
C 1.812 0.577 0.740
P 0.958 0.086 -0.811
C 0.364 1.731 -1.348
C -0.644 -0.598 -0.065
C -0.391 -2.036 0.402
N -1.185 0.279 0.976
C -1.609 -0.622 -1.170
N -2.362 -0.651 -2.047
H 2.066 -0.299 1.337
H 2.747 1.061 0.459
H 1.225 1.278 1.333
H 1.231 2.338 -1.611
H -0.258 1.625 -2.235
H -0.205 2.223 -0.560
H -0.027 -2.656 -0.415
H 0.356 -2.034 1.196
H -1.311 -2.470 0.794
H -0.634 0.171 1.819
H -2.132 -0.001 1.206